Conformers, calculated (isolated molecules, atoms numbered as in the SMILES, hydrogens last, machine-learned potential, ±0.4 kJ/mol)

**C=C/C=C(\C=O)C(=O)C(=O)OC**

| conformer | shape | ΔE (kJ/mol) |
| --- | --- | --- |
| 1 | C1-C2-C3-C4 180°; C3-C4-C5-O6 4°; C3-C4-C7-O8 -177°; C4-C7-C9-O10 55°; C7-C9-O11-C12 -176° | 0.0 |
| 2 | C1-C2-C3-C4 -180°; C3-C4-C5-O6 -166°; C3-C4-C7-O8 20°; C4-C7-C9-O10 56°; C7-C9-O11-C12 -179° | 0.8 |
| 3 | C1-C2-C3-C4 180°; C3-C4-C5-O6 -19°; C3-C4-C7-O8 -14°; C4-C7-C9-O10 -31°; C7-C9-O11-C12 176° | 4.4 |
| 4 | C1-C2-C3-C4 -179°; C3-C4-C5-O6 171°; C3-C4-C7-O8 -14°; C4-C7-C9-O10 121°; C7-C9-O11-C12 178° | 4.4 |

**C=C/C=C(/C=O)C(=O)C(N)=O**

| conformer | shape | ΔE (kJ/mol) |
| --- | --- | --- |
| 1 | C1-C2-C3-C4 -179°; C3-C4-C5-O6 165°; C3-C4-C7-O8 -47°; C4-C7-C9-N10 163°; C7-C9-N10-H17 175° | 0.0 |
| 2 | C1-C2-C3-C4 -179°; C3-C4-C5-O6 -8°; C3-C4-C7-O8 -31°; C4-C7-C9-N10 171°; C7-C9-N10-H17 6° | 0.2 |
| 3 | C1-C2-C3-C4 -176°; C3-C4-C5-O6 5°; C3-C4-C7-O8 141°; C4-C7-C9-N10 169°; C7-C9-N10-H17 9° | 4.6 |

**C=C/C=C(\C=O)C(=O)C(N)=O**

| conformer | shape | ΔE (kJ/mol) |
| --- | --- | --- |
| 1 | C1-C2-C3-C4 -180°; C3-C4-C5-O6 2°; C3-C4-C7-O8 -159°; C4-C7-C9-N10 -167°; C7-C9-N10-H17 -8° | 0.0 |
| 2 | C1-C2-C3-C4 -179°; C3-C4-C5-O6 27°; C3-C4-C7-O8 19°; C4-C7-C9-N10 -172°; C7-C9-N10-H17 -6° | 2.8 |
| 3 | C1-C2-C3-C4 -180°; C3-C4-C5-O6 164°; C3-C4-C7-O8 142°; C4-C7-C9-N10 175°; C7-C9-N10-H17 175° | 14.1 |
| 4 | C1-C2-C3-C4 -39°; C3-C4-C5-O6 142°; C3-C4-C7-O8 -34°; C4-C7-C9-N10 165°; C7-C9-N10-H17 6° | 17.8 |

**C=C/C=C(\C=O)C(=O)C1CC1**

| conformer | shape | ΔE (kJ/mol) |
| --- | --- | --- |
| 1 | C1-C2-C3-C4 178°; C3-C4-C5-O6 7°; C3-C4-C7-O8 152°; C4-C7-C9-C10 -158° | 0.0 |
| 2 | C1-C2-C3-C4 179°; C3-C4-C5-O6 173°; C3-C4-C7-O8 -26°; C4-C7-C9-C10 -147° | 3.5 |
| 3 | C1-C2-C3-C4 40°; C3-C4-C5-O6 -162°; C3-C4-C7-O8 -26°; C4-C7-C9-C10 147° | 15.9 |

**C=C/C=C(/C=O)C(=O)C=C**

| conformer | shape | ΔE (kJ/mol) |
| --- | --- | --- |
| 1 | C1-C2-C3-C4 -179°; C3-C4-C5-O6 177°; C3-C4-C7-O8 -38°; C4-C7-C9-C10 -178° | 0.0 |
| 2 | C1-C2-C3-C4 -179°; C3-C4-C5-O6 177°; C3-C4-C7-O8 -57°; C4-C7-C9-C10 -12° | 2.9 |
| 3 | C1-C2-C3-C4 179°; C3-C4-C5-O6 -11°; C3-C4-C7-O8 -126°; C4-C7-C9-C10 12° | 5.1 |
| 4 | C1-C2-C3-C4 -179°; C3-C4-C5-O6 -7°; C3-C4-C7-O8 -140°; C4-C7-C9-C10 -172° | 5.8 |
| 5 | C1-C2-C3-C4 179°; C3-C4-C5-O6 5°; C3-C4-C7-O8 45°; C4-C7-C9-C10 20° | 7.4 |

**C=C/C=C(\C=O)C(=O)C=C**

| conformer | shape | ΔE (kJ/mol) |
| --- | --- | --- |
| 1 | C1-C2-C3-C4 -179°; C3-C4-C5-O6 -7°; C3-C4-C7-O8 -154°; C4-C7-C9-C10 -169° | 0.0 |
| 2 | C1-C2-C3-C4 -179°; C3-C4-C5-O6 -12°; C3-C4-C7-O8 -141°; C4-C7-C9-C10 24° | 1.2 |
| 3 | C1-C2-C3-C4 -178°; C3-C4-C5-O6 -171°; C3-C4-C7-O8 26°; C4-C7-C9-C10 -178° | 3.2 |
| 4 | C1-C2-C3-C4 -179°; C3-C4-C5-O6 15°; C3-C4-C7-O8 20°; C4-C7-C9-C10 -171° | 6.0 |
| 5 | C1-C2-C3-C4 179°; C3-C4-C5-O6 -18°; C3-C4-C7-O8 -32°; C4-C7-C9-C10 -24° | 6.8 |